Conformers (computed, gas phase, atoms numbered as in the SMILES, hydrogens last, machine-learned potential, ±0.1 kcal/mol)

**C[C@H]1CC[C@H]2[C@H]1C[C@@H](O)S[C@]2(C#N)C(=O)O**

conformer,shape,energy above the lowest (kcal/mol)
1,C7-C8-O9-H30 169°; S10-C11-C14-O15 -105°; C11-C14-O16-H31 -178°; C4 on C5 equatorial; C2 on C6 equatorial; O9 on C8 axial; C12 on C11 axial; C14 on C11 equatorial,0.00
2,C7-C8-O9-H30 168°; S10-C11-C14-O15 -105°; C11-C14-O16-H31 -178°; C4 on C5 equatorial; C2 on C6 equatorial; O9 on C8 axial; C12 on C11 axial; C14 on C11 equatorial,0.11
3,C7-C8-O9-H30 167°; S10-C11-C14-O15 -105°; C11-C14-O16-H31 -178°; C4 on C5 equatorial; C2 on C6 equatorial; O9 on C8 axial; C12 on C11 axial; C14 on C11 equatorial,0.12
4,C7-C8-O9-H30 166°; S10-C11-C14-O15 110°; C11-C14-O16-H31 179°; C4 on C5 equatorial; C2 on C6 equatorial; O9 on C8 axial; C12 on C11 axial; C14 on C11 equatorial,1.20

**S/C=C/C1CCC1**

conformer,shape,energy above the lowest (kcal/mol)
1,H8-S1-C2-C3 2°; C2-C3-C4-C5 128°,0.00
2,H8-S1-C2-C3 146°; C2-C3-C4-C5 -126°,0.12
3,H8-S1-C2-C3 -145°; C2-C3-C4-C5 -133°,1.18
4,H8-S1-C2-C3 1°; C2-C3-C4-C5 -131°,1.18
5,H8-S1-C2-C3 0°; C2-C3-C4-C5 -54°,2.06